# Computed bond strengths (gas phase, 298.15 K, ±0.02 eV)

## CC(C)(C)C(C)(C)CCN

{"bond": "C-C", "radicals_formed": "tert-butyl radical (C[C](C)C) + C[C](C)CCN", "bond_dissociation_enthalpy_ev": 3.336}
{"bond": "C-C", "radicals_formed": "[CH2]C(C)(C)C(C)(C)C + [CH2]N", "bond_dissociation_enthalpy_ev": 3.453}
{"bond": "C-C", "radicals_formed": "C[C](C)C(C)(C)C + [CH2]CN", "bond_dissociation_enthalpy_ev": 3.566}
{"bond": "C-C", "radicals_formed": "C[C](CCN)C(C)(C)C + methyl radical ([CH3])", "bond_dissociation_enthalpy_ev": 3.590}
{"bond": "C-C", "radicals_formed": "methyl radical ([CH3]) + C[C](C)C(C)(C)CCN", "bond_dissociation_enthalpy_ev": 3.601}
{"bond": "C-N", "radicals_formed": "[CH2]CC(C)(C)C(C)(C)C + amino radical ([NH2])", "bond_dissociation_enthalpy_ev": 3.663}
{"bond": "C-H", "radicals_formed": "CC(C)(C)C(C)(C)C[CH]N + hydrogen atom ([H])", "bond_dissociation_enthalpy_ev": 3.949}
{"bond": "C-H", "radicals_formed": "CC(C)(C)C(C)(C)[CH]CN + hydrogen atom ([H])", "bond_dissociation_enthalpy_ev": 4.255}
{"bond": "N-H", "radicals_formed": "CC(C)(C)C(C)(C)CC[NH] + hydrogen atom ([H])", "bond_dissociation_enthalpy_ev": 4.313}
{"bond": "C-H", "radicals_formed": "[CH2]C(C)(CCN)C(C)(C)C + hydrogen atom ([H])", "bond_dissociation_enthalpy_ev": 4.384}
{"bond": "C-H", "radicals_formed": "[CH2]C(C)(C)C(C)(C)CCN + hydrogen atom ([H])", "bond_dissociation_enthalpy_ev": 4.417}

## CC(=O)NCCC(CCN)C(C)(C)C

{"bond": "C-C", "radicals_formed": "CC(=O)NCC[CH]CCN + tert-butyl radical (C[C](C)C)", "bond_dissociation_enthalpy_ev": 3.475}
{"bond": "C-C", "radicals_formed": "[CH2]C(CCNC(C)=O)C(C)(C)C + [CH2]N", "bond_dissociation_enthalpy_ev": 3.568}
{"bond": "C-C", "radicals_formed": "[CH2]NC(C)=O + [CH2]C(CCN)C(C)(C)C", "bond_dissociation_enthalpy_ev": 3.659}
{"bond": "C-C", "radicals_formed": "C[C](C)C(CCN)CCNC(C)=O + methyl radical ([CH3])", "bond_dissociation_enthalpy_ev": 3.739}
{"bond": "C-C", "radicals_formed": "CC(=O)NCC[CH]C(C)(C)C + [CH2]CN", "bond_dissociation_enthalpy_ev": 3.757}
{"bond": "C-C", "radicals_formed": "methyl radical ([CH3]) + CC(C)(C)C(CCN)CCN[C]=O", "bond_dissociation_enthalpy_ev": 3.797}
{"bond": "C-N", "radicals_formed": "[CH2]CC(CCNC(C)=O)C(C)(C)C + amino radical ([NH2])", "bond_dissociation_enthalpy_ev": 3.816}
{"bond": "C-C", "radicals_formed": "[CH2]CNC(C)=O + CC(C)(C)[CH]CCN", "bond_dissociation_enthalpy_ev": 3.821}
{"bond": "C-H", "radicals_formed": "CC(=O)N[CH]CC(CCN)C(C)(C)C + hydrogen atom ([H])", "bond_dissociation_enthalpy_ev": 3.972}
{"bond": "C-H", "radicals_formed": "CC(=O)NCCC(C[CH]N)C(C)(C)C + hydrogen atom ([H])", "bond_dissociation_enthalpy_ev": 4.012}
{"bond": "C-H", "radicals_formed": "CC(=O)NCC[C](CCN)C(C)(C)C + hydrogen atom ([H])", "bond_dissociation_enthalpy_ev": 4.131}
{"bond": "C-H", "radicals_formed": "CC(=O)NC[CH]C(CCN)C(C)(C)C + hydrogen atom ([H])", "bond_dissociation_enthalpy_ev": 4.164}
{"bond": "C-H", "radicals_formed": "CC(=O)NCCC([CH]CN)C(C)(C)C + hydrogen atom ([H])", "bond_dissociation_enthalpy_ev": 4.212}
{"bond": "C-N", "radicals_formed": "acetyl radical (C[C]=O) + CC(C)(C)C(CC[NH])CCN", "bond_dissociation_enthalpy_ev": 4.283}
{"bond": "C-H", "radicals_formed": "[CH2]C(=O)NCCC(CCN)C(C)(C)C + hydrogen atom ([H])", "bond_dissociation_enthalpy_ev": 4.312}
{"bond": "C-N", "radicals_formed": "CC([NH])=O + [CH2]CC(CCN)C(C)(C)C", "bond_dissociation_enthalpy_ev": 4.315}
{"bond": "N-H", "radicals_formed": "CC(=O)NCCC(CC[NH])C(C)(C)C + hydrogen atom ([H])", "bond_dissociation_enthalpy_ev": 4.391}
{"bond": "C-H", "radicals_formed": "[CH2]C(C)(C)C(CCN)CCNC(C)=O + hydrogen atom ([H])", "bond_dissociation_enthalpy_ev": 4.412}
{"bond": "N-H", "radicals_formed": "CC(=O)[N]CCC(CCN)C(C)(C)C + hydrogen atom ([H])", "bond_dissociation_enthalpy_ev": 4.779}

## Cc1cc(S)c(Br)s1

{"bond": "S-H", "radicals_formed": "Cc1cc([S])c(Br)s1 + hydrogen atom ([H])", "bond_dissociation_enthalpy_ev": 3.405}
{"bond": "C-Br", "radicals_formed": "Cc1cc(S)[c]s1 + bromine atom ([Br])", "bond_dissociation_enthalpy_ev": 3.717}
{"bond": "C-H", "radicals_formed": "[CH2]c1cc(S)c(Br)s1 + hydrogen atom ([H])", "bond_dissociation_enthalpy_ev": 3.761}
{"bond": "C-S", "radicals_formed": "Cc1c[c]c(Br)s1 + sulfanyl radical ([SH])", "bond_dissociation_enthalpy_ev": 3.994}
{"bond": "C-C", "radicals_formed": "methyl radical ([CH3]) + Sc1c[c]sc1Br", "bond_dissociation_enthalpy_ev": 4.716}
{"bond": "C-H", "radicals_formed": "Cc1[c]c(S)c(Br)s1 + hydrogen atom ([H])", "bond_dissociation_enthalpy_ev": 5.018}

## CC(=O)Oc1cocc1N(C)C

{"bond": "C-N", "radicals_formed": "C[N]c1cocc1OC(C)=O + methyl radical ([CH3])", "bond_dissociation_enthalpy_ev": 2.982}
{"bond": "C-O", "radicals_formed": "acetyl radical (C[C]=O) + CN(C)c1cocc1[O]", "bond_dissociation_enthalpy_ev": 3.006}
{"bond": "C-H", "radicals_formed": "[CH2]N(C)c1cocc1OC(C)=O + hydrogen atom ([H])", "bond_dissociation_enthalpy_ev": 4.033}
{"bond": "C-C", "radicals_formed": "methyl radical ([CH3]) + CN(C)c1cocc1O[C]=O", "bond_dissociation_enthalpy_ev": 4.116}
{"bond": "C-H", "radicals_formed": "[CH2]C(=O)Oc1cocc1N(C)C + hydrogen atom ([H])", "bond_dissociation_enthalpy_ev": 4.252}
{"bond": "C-N", "radicals_formed": "CC(=O)Oc1[c]coc1 + C[N]C", "bond_dissociation_enthalpy_ev": 4.368}
{"bond": "C-O", "radicals_formed": "CC([O])=O + CN(C)c1[c]coc1", "bond_dissociation_enthalpy_ev": 4.480}
{"bond": "C-H", "radicals_formed": "CC(=O)Oc1co[c]c1N(C)C + hydrogen atom ([H])", "bond_dissociation_enthalpy_ev": 5.148}
{"bond": "C-H", "radicals_formed": "CC(=O)Oc1[c]occ1N(C)C + hydrogen atom ([H])", "bond_dissociation_enthalpy_ev": 5.222}

## COC(=O)c1cccc(C(=O)NCF)c1

{"bond": "C-O", "radicals_formed": "methyl radical ([CH3]) + [O]C(=O)c1cccc(C(=O)NCF)c1", "bond_dissociation_enthalpy_ev": 3.844}
{"bond": "C-N", "radicals_formed": "COC(=O)c1cccc([C]=O)c1 + [NH]CF", "bond_dissociation_enthalpy_ev": 4.140}
{"bond": "C-H", "radicals_formed": "COC(=O)c1cccc(C(=O)N[CH]F)c1 + hydrogen atom ([H])", "bond_dissociation_enthalpy_ev": 4.272}
{"bond": "C-H", "radicals_formed": "[CH2]OC(=O)c1cccc(C(=O)NCF)c1 + hydrogen atom ([H])", "bond_dissociation_enthalpy_ev": 4.312}
{"bond": "C-N", "radicals_formed": "COC(=O)c1cccc(C([NH])=O)c1 + [CH2]F", "bond_dissociation_enthalpy_ev": 4.320}
{"bond": "C-O", "radicals_formed": "methoxy radical (C[O]) + O=[C]c1cccc(C(=O)NCF)c1", "bond_dissociation_enthalpy_ev": 4.395}
{"bond": "C-C", "radicals_formed": "COC(=O)c1c[c]ccc1 + O=[C]NCF", "bond_dissociation_enthalpy_ev": 4.417}
{"bond": "C-C", "radicals_formed": "CO[C]=O + O=C(NCF)c1c[c]ccc1", "bond_dissociation_enthalpy_ev": 4.689}
{"bond": "C-F", "radicals_formed": "[CH2]NC(=O)c1cccc(C(=O)OC)c1 + fluorine atom ([F])", "bond_dissociation_enthalpy_ev": 4.695}
{"bond": "N-H", "radicals_formed": "COC(=O)c1cccc(C(=O)[N]CF)c1 + hydrogen atom ([H])", "bond_dissociation_enthalpy_ev": 4.702}
{"bond": "C-H", "radicals_formed": "COC(=O)c1[c]c(C(=O)NCF)ccc1 + hydrogen atom ([H])", "bond_dissociation_enthalpy_ev": 4.844}
{"bond": "C-H", "radicals_formed": "COC(=O)c1cc[c]c(C(=O)NCF)c1 + hydrogen atom ([H])", "bond_dissociation_enthalpy_ev": 4.856}
{"bond": "C-H", "radicals_formed": "COC(=O)c1c[c]cc(C(=O)NCF)c1 + hydrogen atom ([H])", "bond_dissociation_enthalpy_ev": 4.911}
{"bond": "C-H", "radicals_formed": "COC(=O)c1[c]ccc(C(=O)NCF)c1 + hydrogen atom ([H])", "bond_dissociation_enthalpy_ev": 4.935}

## NCCCc1cccc(C=O)c1

{"bond": "C-C", "radicals_formed": "[CH2]CN + [CH2]c1cccc(C=O)c1", "bond_dissociation_enthalpy_ev": 3.411}
{"bond": "C-C", "radicals_formed": "[CH2]N + [CH2]Cc1cccc(C=O)c1", "bond_dissociation_enthalpy_ev": 3.621}
{"bond": "C-N", "radicals_formed": "amino radical ([NH2]) + [CH2]CCc1cccc(C=O)c1", "bond_dissociation_enthalpy_ev": 3.746}
{"bond": "C-H", "radicals_formed": "NCC[CH]c1cccc(C=O)c1 + hydrogen atom ([H])", "bond_dissociation_enthalpy_ev": 3.851}
{"bond": "C-H", "radicals_formed": "NCCCc1cccc([C]=O)c1 + hydrogen atom ([H])", "bond_dissociation_enthalpy_ev": 3.939}
{"bond": "C-H", "radicals_formed": "N[CH]CCc1cccc(C=O)c1 + hydrogen atom ([H])", "bond_dissociation_enthalpy_ev": 3.993}
{"bond": "C-C", "radicals_formed": "NCCCc1c[c]ccc1 + formyl radical ([CH]=O)", "bond_dissociation_enthalpy_ev": 4.305}
{"bond": "C-H", "radicals_formed": "NC[CH]Cc1cccc(C=O)c1 + hydrogen atom ([H])", "bond_dissociation_enthalpy_ev": 4.314}
{"bond": "N-H", "radicals_formed": "[NH]CCCc1cccc(C=O)c1 + hydrogen atom ([H])", "bond_dissociation_enthalpy_ev": 4.317}
{"bond": "C-C", "radicals_formed": "[CH2]CCN + O=Cc1c[c]ccc1", "bond_dissociation_enthalpy_ev": 4.514}
{"bond": "C-H", "radicals_formed": "NCCCc1[c]ccc(C=O)c1 + hydrogen atom ([H])", "bond_dissociation_enthalpy_ev": 4.877}
{"bond": "C-H", "radicals_formed": "NCCCc1c[c]cc(C=O)c1 + hydrogen atom ([H])", "bond_dissociation_enthalpy_ev": 4.882}
{"bond": "C-H", "radicals_formed": "NCCCc1[c]c(C=O)ccc1 + hydrogen atom ([H])", "bond_dissociation_enthalpy_ev": 4.941}
{"bond": "C-H", "radicals_formed": "NCCCc1cc[c]c(C=O)c1 + hydrogen atom ([H])", "bond_dissociation_enthalpy_ev": 4.956}